## Conformers (calculated, gas phase, atoms numbered as in the SMILES, hydrogens last, from a machine-learned potential, ±0.4 kJ/mol)

### ONc1ccc(C(F)(F)F)c2c1CCC2

| conformer | shape | ΔE (kJ/mol) |
| --- | --- | --- |
| 1 | H16-O1-N2-C3 -122°; O1-N2-C3-C4 22°; C5-C6-C7-F8 -127° | 0.0 |
| 2 | H16-O1-N2-C3 -125°; O1-N2-C3-C4 -130°; C5-C6-C7-F8 -114° | 5.0 |
| 3 | H16-O1-N2-C3 -127°; O1-N2-C3-C4 -129°; C5-C6-C7-F8 -127° | 8.0 |
| 4 | H16-O1-N2-C3 -52°; O1-N2-C3-C4 128°; C5-C6-C7-F8 -114° | 17.4 |

### ONc1ccc(C(F)F)c2c1NCC2

| conformer | shape | ΔE (kJ/mol) |
| --- | --- | --- |
| 1 | H15-O1-N2-C3 -121°; O1-N2-C3-C4 16°; C5-C6-C7-F8 -126° | 0.0 |
| 2 | H15-O1-N2-C3 -122°; O1-N2-C3-C4 16°; C5-C6-C7-F8 -125° | 4.2 |
| 3 | H15-O1-N2-C3 115°; O1-N2-C3-C4 -134°; C5-C6-C7-F8 -4°; hydrogen bond N12-H···O1 2.22 Å | 7.4 |
| 4 | H15-O1-N2-C3 -123°; O1-N2-C3-C4 35°; C5-C6-C7-F8 -125° | 14.0 |
| 5 | H15-O1-N2-C3 122°; O1-N2-C3-C4 -36°; C5-C6-C7-F8 -114° | 18.1 |